**Bonds broken and formed (calculated, isolated molecules, 298.15 K, bond dissociation enthalpies in kcal/mol, machine-learned potential, ±0.6 kcal/mol)**

N#CC1CC(Cc2ccccc2)OC1=O + OO -> OCc1ccccc1 + N#CC1CC(O)OC1=O; broken C-C in N#CC1CC(Cc2ccccc2)OC1=O 80.3, O-O in OO 50.1; formed C-O in OCc1ccccc1 81.3, C-O in N#CC1CC(O)OC1=O 101.6; ΔH 130.4 - 182.9 = -52.5 kcal/mol

N#CC1CC(O)C(=O)O1 + ClCl -> Cl + N#CC1CC(O)(Cl)C(=O)O1; broken H-C in N#CC1CC(O)C(=O)O1 85.2, Cl-Cl in ClCl 57.8; formed H-Cl in Cl 103.0, C-Cl in N#CC1CC(O)(Cl)C(=O)O1 71.2; ΔH 143.0 - 174.2 = -31.2 kcal/mol